# Computed isomers (gas phase, 298.15 K, machine-learned potential, ±0.9 kJ/mol)

## C6H9N

isomer: enthalpy above the lowest of these (kJ/mol)
- C[C@H]1C[C@@H]1CC#N: 0
- C[C@H]1C[C@H]1CC#N: 5

## C9H15NOS

- C=C[C@]12N[C@H]1CC[C@H](OC)CS2: 0
- C=C[C@]12N[C@H]1CC[C@@H](OC)CS2: 2
- C=C[C@]12N[C@@H]1CC[C@@H](OC)CS2: 54
- C=C[C@]12N[C@@H]1CC[C@H](OC)CS2: 61

## C12H20N4OS

- O/N=C/n1ncnc1CSC1CCCCCCC1: 0
- O/N=C\n1ncnc1CSC1CCCCCCC1: 0

## C9H9NO

- C#C[C@H](C=C)O/C=C\CC#N: 0
- C#C[C@H](C=C)O/C=C/CC#N: 1

## C8H12O2

- C/C(O)=C/C(=O)CC1CC1: 0
- C/C(O)=C\C(=O)CC1CC1: 42

## C12H12F3NO

- CC[C@H]1NC(=O)[C@@H]1c1ccc(C(F)(F)F)cc1: 0
- CC[C@H]1NC(=O)[C@H]1c1ccc(C(F)(F)F)cc1: 1

## C6H11N

- CCC(C)(C)C#N: 0
- CC[C@H](C)CC#N: 5
- CCN1C=CCC1: 84
- C=C(/C=C/C)CN: 106
- C=C(C)[C@H]1N[C@H]1C: 146
- C#CCC(C)(C)N: 149
- C=CC(=C)N(C)C: 150
- C=CC[C@H]1N[C@@H]1C: 161
- C#CC(C)(C)CN: 164
- C#CCC[C@H](C)N: 166
- C#C[C@H](C)CCN: 175
- C[C@H]1N[C@@H]1C1CC1: 184

## C8H11F3

- C=C[C@H]1CCC[C@@H]1C(F)(F)F: 0
- C=C[C@H]1CCC[C@H]1C(F)(F)F: 9